Tautomers, calculated (isolated molecules, 298.15 K, machine-learned potential, ±1.7 kJ/mol):

| tautomer A | tautomer B | ΔH (A to B) (kJ/mol) | ΔG (A to B) (kJ/mol) |
| --- | --- | --- | --- |
| COOCCCC(N)=O | COOCCCC(=N)O | 53.2 | 54.6 |
| COOCCCC(N)=O | COOCCC=C(N)O | 86.4 | 92.2 |